Calculated bonds broken and formed (isolated molecules, 298.15 K, bond dissociation enthalpies in kJ/mol, ±2 kJ/mol)

C=CCOC(=O)C(N)[N+](=O)[O-] + O -> C=CO + COC(=O)C(N)[N+](=O)[O-]: ΔH 38 kJ/mol
  broken: C-C in C=CCOC(=O)C(N)[N+](=O)[O-] 421, O-H in O 496
  formed: C-O in C=CO 459, C-H in COC(=O)C(N)[N+](=O)[O-] 420